Tautomers (computed, isolated molecules, 298.15 K, machine-learned potential, ±0.018 eV)

{"tautomer_a": "C=c1ccc(=CO)cc1", "tautomer_b": "Cc1ccc(C=O)cc1", "delta_h_a_to_b_ev": -1.239, "delta_g_a_to_b_ev": -1.274, "b_at_equilibrium": ">99"}
{"tautomer_a": "C=C1C=CC(C=O)C=C1", "tautomer_b": "Cc1ccc(C=O)cc1", "delta_h_a_to_b_ev": -1.400, "delta_g_a_to_b_ev": -1.405, "b_at_equilibrium": ">99"}
{"tautomer_a": "CNc1c[nH]c(C)n1", "tautomer_b": "CNc1cnc(C)[nH]1", "delta_h_a_to_b_ev": 0.137, "delta_g_a_to_b_ev": 0.146, "b_at_equilibrium": "<1"}
{"tautomer_a": "C=C1NC=C(NC)N1", "tautomer_b": "CNc1cnc(C)[nH]1", "delta_h_a_to_b_ev": -1.097, "delta_g_a_to_b_ev": -1.127, "b_at_equilibrium": ">99"}
{"tautomer_a": "CCC1=C(O)OC(F)C1", "tautomer_b": "CCC1CC(F)OC1=O", "delta_h_a_to_b_ev": -1.018, "delta_g_a_to_b_ev": -0.987, "b_at_equilibrium": ">99"}
{"tautomer_a": "CSC=[N+]([O-])O", "tautomer_b": "CSC[N+](=O)[O-]", "delta_h_a_to_b_ev": -0.481, "delta_g_a_to_b_ev": -0.486, "b_at_equilibrium": ">99"}
{"tautomer_a": "CC(C)C#CO", "tautomer_b": "CC(C)C=C=O", "delta_h_a_to_b_ev": -1.325, "delta_g_a_to_b_ev": -1.271, "b_at_equilibrium": ">99"}
{"tautomer_a": "C=CC(O)=CC(=O)OC", "tautomer_b": "C=CC(=O)CC(=O)OC", "delta_h_a_to_b_ev": 0.186, "delta_g_a_to_b_ev": 0.143, "b_at_equilibrium": "<1"}
{"tautomer_a": "NCC=CC(O)=CC=O", "tautomer_b": "NCC=CC(=O)CC=O", "delta_h_a_to_b_ev": 0.231, "delta_g_a_to_b_ev": 0.173, "b_at_equilibrium": "<1"}
{"tautomer_a": "NCC=CC(=O)C=CO", "tautomer_b": "NCC=CC(=O)CC=O", "delta_h_a_to_b_ev": 0.182, "delta_g_a_to_b_ev": 0.140, "b_at_equilibrium": "<1"}
{"tautomer_a": "C=C(O)C(C)CC(=N)O", "tautomer_b": "CC(=O)C(C)CC(N)=O", "delta_h_a_to_b_ev": -1.075, "delta_g_a_to_b_ev": -1.104, "b_at_equilibrium": ">99"}
{"tautomer_a": "CC(=O)C(C)C=C(N)O", "tautomer_b": "CC(=O)C(C)CC(N)=O", "delta_h_a_to_b_ev": -0.929, "delta_g_a_to_b_ev": -0.972, "b_at_equilibrium": ">99"}
{"tautomer_a": "C=C(O)C(C)C=C(N)O", "tautomer_b": "CC(=O)C(C)CC(N)=O", "delta_h_a_to_b_ev": -1.517, "delta_g_a_to_b_ev": -1.569, "b_at_equilibrium": ">99"}
{"tautomer_a": "C=C(O)C(C)CC(N)=O", "tautomer_b": "CC(=O)C(C)CC(N)=O", "delta_h_a_to_b_ev": -0.493, "delta_g_a_to_b_ev": -0.543, "b_at_equilibrium": ">99"}
{"tautomer_a": "O=c1ccc(F)c[nH]1", "tautomer_b": "Oc1ccc(F)cn1", "delta_h_a_to_b_ev": -0.136, "delta_g_a_to_b_ev": -0.128, "b_at_equilibrium": ">99"}
{"tautomer_a": "NC(=O)CC(O)=NCS", "tautomer_b": "NC(=O)CC(=O)NCS", "delta_h_a_to_b_ev": -0.570, "delta_g_a_to_b_ev": -0.585, "b_at_equilibrium": ">99"}
{"tautomer_a": "N=C(O)CC(=O)NCS", "tautomer_b": "NC(=O)CC(=O)NCS", "delta_h_a_to_b_ev": -0.548, "delta_g_a_to_b_ev": -0.571, "b_at_equilibrium": ">99"}
{"tautomer_a": "NC(O)=CC(=O)NCS", "tautomer_b": "NC(=O)CC(=O)NCS", "delta_h_a_to_b_ev": -0.336, "delta_g_a_to_b_ev": -0.372, "b_at_equilibrium": ">99"}
{"tautomer_a": "N=C(O)C=C(O)NCS", "tautomer_b": "NC(=O)CC(=O)NCS", "delta_h_a_to_b_ev": -1.068, "delta_g_a_to_b_ev": -1.096, "b_at_equilibrium": ">99"}
{"tautomer_a": "CSCCC(C)=C(O)O", "tautomer_b": "CSCCC(C)C(=O)O", "delta_h_a_to_b_ev": -0.970, "delta_g_a_to_b_ev": -0.947, "b_at_equilibrium": ">99"}
{"tautomer_a": "CN(C)CC=S", "tautomer_b": "CN(C)C=CS", "delta_h_a_to_b_ev": -0.262, "delta_g_a_to_b_ev": -0.271, "b_at_equilibrium": ">99"}